**Tautomeric equilibria, computed (isolated molecules, 298.15 K, machine-learned potential, ±0.5 kcal/mol)**

tautomer A,tautomer B,ΔH (A to B) (kcal/mol),ΔG (A to B) (kcal/mol)
FC1=NC(=S)CS1,Fc1nc(S)cs1,-5.6,-6.3
C=CC(=O)CC(=O)CC1CCC1,C=CC(O)=CC(=O)CC1CCC1,-4.4,-3.7
C=CC(O)=CC(O)=CC1CCC1,C=CC(O)=CC(=O)CC1CCC1,-16.9,-16.5
C=CC(=O)CC(O)=CC1CCC1,C=CC(O)=CC(=O)CC1CCC1,-13.7,-13.0
C=CC(=O)C=C(O)CC1CCC1,C=CC(O)=CC(=O)CC1CCC1,-0.9,-0.8
N=c1nns[nH]1,Nc1nnsn1,-26.5,-26.1
C=C(O)NN1CCC(C(C)=O)C1,CC(=O)NN1CCC(C(C)=O)C1,-20.8,-22.3
CC(=O)NN1CCC(=C(C)O)C1,CC(=O)NN1CCC(C(C)=O)C1,-8.9,-8.9
CC(=O)C1CCN(N=C(C)O)C1,CC(=O)NN1CCC(C(C)=O)C1,-3.6,-4.4
C=C(O)NN1CCC(=C(C)O)C1,CC(=O)NN1CCC(C(C)=O)C1,-30.6,-31.6